Distorted molecules: calculated positions (Å), relaxed positions (Å), forces (eV/Å, ±0.009) and work on the way back, half of force times distance (eV); atoms in the order of the SMILES, hydrogens last

CC(=O)/C=C/[C@@H]1C[C@@H]1c1ccco1

atom x y z x0 y0 z0 Fx Fy Fz work
C1 2.806 1.477 0.516 2.806 1.477 0.516 -0.009 0.043 0.007 0.000
C2 2.546 0.779 1.828 2.546 0.779 1.828 0.017 -0.018 0.044 0.000
O3 3.214 1.029 2.816 3.214 1.029 2.816 -0.013 0.005 -0.031 0.000
C4 1.467 -0.224 1.908 1.467 -0.224 1.908 0.000 0.004 0.014 0.000
C5 0.683 -0.565 0.878 0.683 -0.565 0.878 -0.012 -0.017 0.007 0.000
C6 -0.397 -1.552 0.961 -0.397 -1.552 0.961 -0.014 0.036 -0.013 0.000
C7 -0.675 -2.449 -0.222 -0.675 -2.449 -0.222 1.011 3.552 -0.723 0.000
C8 -1.648 -1.364 0.106 -1.648 -1.364 0.106 0.032 0.024 0.000 0.000
C9 -1.752 -0.203 -0.781 -1.752 -0.203 -0.781 0.003 0.017 0.019 0.000
C10 -1.439 0.014 -2.085 -1.439 0.014 -2.085 -0.007 0.011 -0.018 0.000
C11 -1.740 1.389 -2.352 -1.740 1.389 -2.352 0.002 -0.004 0.024 0.000
C12 -2.213 1.898 -1.190 -2.213 1.898 -1.190 -0.006 0.029 -0.027 0.000
O13 -2.226 0.947 -0.219 -2.226 0.947 -0.219 0.001 -0.017 0.003 0.000
H14 3.076 0.755 -0.253 3.076 0.755 -0.253 0.009 -0.012 -0.018 0.000
H15 3.618 2.185 0.654 3.618 2.185 0.654 -0.012 -0.013 -0.006 0.000
H16 1.913 2.003 0.176 1.913 2.003 0.176 0.011 -0.007 0.007 0.000
H17 1.338 -0.678 2.883 1.338 -0.678 2.883 0.005 0.006 -0.003 0.000
H18 0.828 -0.094 -0.088 0.828 -0.094 -0.088 0.003 0.008 -0.014 0.000
H19 -0.567 -1.978 1.940 -0.567 -1.978 1.940 0.006 -0.009 -0.006 0.000
H20 -0.052 -2.308 -1.092 -0.052 -2.308 -1.092 0.012 0.059 -0.007 0.000
H21 -0.940 -3.388 -0.038 -0.963 -3.469 -0.022 -1.044 -3.668 0.743 0.167
H22 -2.569 -1.661 0.590 -2.569 -1.661 0.590 -0.003 -0.008 -0.003 0.000
H23 -1.054 -0.718 -2.772 -1.054 -0.718 -2.772 0.003 -0.006 -0.004 0.000
H24 -1.623 1.919 -3.281 -1.623 1.919 -3.281 -0.004 -0.001 0.006 0.000
H25 -2.571 2.869 -0.901 -2.571 2.869 -0.901 0.008 -0.014 -0.004 0.000

Sum of the work: 0.167 eV. Energy above the relaxed shape: 0.153 eV

C=C(C)/C=C(\C)OC(F)(F)F

atom x y z x0 y0 z0 Fx Fy Fz work
C1 0.596 1.237 1.909 0.596 1.237 1.909 0.006 0.041 0.051 0.000
C2 -0.443 0.792 1.194 -0.443 0.792 1.194 0.118 -0.093 -0.023 0.000
C3 -1.834 1.317 1.402 -1.834 1.317 1.402 0.005 0.004 0.017 0.000
C4 -0.323 -0.278 0.189 -0.323 -0.278 0.189 -0.329 -0.485 -0.083 0.000
C5 0.586 -0.311 -0.789 0.586 -0.311 -0.789 0.665 5.614 3.650 0.000
C6 1.619 0.705 -1.124 1.619 0.705 -1.124 0.701 2.765 1.486 0.000
O7 0.907 -1.009 -1.759 0.687 -1.346 -1.727 -3.592 -11.070 -4.073 2.195
C8 -0.045 -2.468 -1.620 -0.045 -2.468 -1.620 0.582 0.292 -0.769 0.000
F9 0.330 -3.276 -2.596 0.330 -3.276 -2.596 0.228 0.888 0.368 0.000
F10 0.138 -3.100 -0.462 0.138 -3.100 -0.462 0.405 1.041 -0.742 0.000
F11 -1.356 -2.246 -1.751 -1.356 -2.246 -1.751 1.196 0.545 -0.039 0.000
H12 0.468 2.019 2.645 0.468 2.019 2.645 0.008 0.026 -0.019 0.000
H13 1.585 0.819 1.787 1.585 0.819 1.787 -0.023 0.001 0.000 0.000
H14 -2.212 1.780 0.490 -2.212 1.780 0.490 0.004 0.000 -0.006 0.000
H15 -1.864 2.048 2.206 -1.864 2.048 2.206 -0.001 0.005 0.005 0.000
H16 -2.516 0.502 1.651 -2.516 0.502 1.651 -0.008 -0.012 0.003 0.000
H17 -1.067 -1.060 0.252 -1.067 -1.060 0.252 -0.043 0.013 0.011 0.000
H18 1.461 1.614 -0.555 1.461 1.614 -0.555 0.212 0.291 -0.025 0.000
H19 2.618 0.322 -0.911 2.618 0.322 -0.911 -0.101 0.024 0.066 0.000
H20 1.571 0.924 -2.190 1.571 0.924 -2.190 -0.034 0.113 0.120 0.000

Sum of the work: 2.195 eV. Energy above the relaxed shape: 2.712 eV